## Enthalpies of isomers, calculated (isolated molecules, 298.15 K)

### C6H13BN2O4 (±2 kJ/mol)

isomer,ΔH relative to the lowest isomer listed (kJ/mol)
CO/C(CB(O)O)=N/CNC(C)=O,79.2
CC(=O)NCC(=O)N(C)CB(O)O,29.7
CC(=O)NCN(C)C(=O)CB(O)O,0.0

### C7H10O (±0.8 kJ/mol)

isomer,ΔH relative to the lowest isomer listed (kJ/mol)
C=CCC(=O)/C=C\C,9.1
C=CCC(=O)/C=C/C,0.0